Computed positions (Å), a relaxed molecule. Atoms in no particular order

19
C7H10O2
H 2.990 0.387 1.348
H -2.188 -1.686 2.744
O -1.967 0.274 1.632
C -0.785 0.192 -0.928
C -0.863 -1.037 -0.073
C 0.365 0.350 -1.883
H 1.107 -0.435 -1.885
H -1.742 0.586 -1.243
C -1.578 -0.790 1.228
C 2.380 0.453 0.460
H 0.178 0.799 -2.846
H 2.764 -0.006 -0.441
C 1.208 1.087 0.478
H -1.374 -1.852 -0.588
H 0.133 -1.407 0.173
H -0.047 2.245 -0.842
H 0.871 1.545 1.403
O -1.735 -1.933 1.929
C 0.282 1.229 -0.668

Bonds of each atom but hydrogen, with their lengths:
O3: C9 1.203
C4: C5 1.499, C6 1.503, H8 1.082, C19 1.510
C5: C4 1.499, C9 1.505, H14 1.091, H15 1.091
C6: C4 1.503, H7 1.080, H11 1.079, C19 1.502
C9: O3 1.203, C5 1.505, O18 1.350
C10: H1 1.079, H12 1.082, C13 1.333
C13: C10 1.333, H17 1.086, C19 1.480
O18: H2 0.965, C9 1.350
C19: C4 1.510, C6 1.502, C13 1.480, H16 1.082

Double bonds: O3=C9, C10=C13

SMILES: C=C[C@H]1C[C@H]1CC(=O)O

Atoms in the order of the SMILES: C10, C13, C19, C6, C4, C5, C9, O3, O18